# Reaction enthalpies from bond strengths (calculated, isolated molecules, 298.15 K, bond dissociation enthalpies in kJ/mol, machine-learned potential, ±3 kJ/mol)

CC(C)(C)c1ccc2cc(C(C)(C)C)oc2c1 + CCl -> CC + CC(C)(C)c1ccc2cc(C(C)(C)Cl)oc2c1
Broken: C-C in CC(C)(C)c1ccc2cc(C(C)(C)C)oc2c1 304, C-Cl in CCl 350
Formed: C-C in CC 377, C-Cl in CC(C)(C)c1ccc2cc(C(C)(C)Cl)oc2c1 283
ΔH = 654 - 660 = -6 kJ/mol

CC(C)(C)c1ccc2cc(C(F)(F)F)oc2c1 + O -> OC(F)(F)F + CC(C)(C)c1ccc2ccoc2c1
Broken: C-C in CC(C)(C)c1ccc2cc(C(F)(F)F)oc2c1 481, O-H in O 496
Formed: C-O in OC(F)(F)F 480, C-H in CC(C)(C)c1ccc2ccoc2c1 500
ΔH = 977 - 980 = -3 kJ/mol

CC(C)(C)c1ccc2cc(C(N)=O)oc2c1 + [H][H] -> CC(C)C + NC(=O)c1cc2ccccc2o1
Broken: C-C in CC(C)(C)c1ccc2cc(C(N)=O)oc2c1 414, H-H in [H][H] 435
Formed: C-H in CC(C)C 405, C-H in NC(=O)c1cc2ccccc2o1 473
ΔH = 849 - 878 = -29 kJ/mol

CC(C)(C)c1ccc2cc(C=O)oc2c1 + N -> Nc1ccc2cc(C=O)oc2c1 + CC(C)C
Broken: C-C in CC(C)(C)c1ccc2cc(C=O)oc2c1 415, N-H in N 449
Formed: C-N in Nc1ccc2cc(C=O)oc2c1 438, C-H in CC(C)C 405
ΔH = 864 - 843 = 21 kJ/mol